Proton affinities of CSC(OC(=O)O)(B(O)O)c1ncc(C)cc1C(N)=O (computed, isolated molecules, 298.15 K, ±0.7 kcal/mol):

ion formed: atom | proton affinity (kcal/mol)
CSC(OC(=O)O)(B(O)O)c1[nH+]cc(C)cc1C(N)=O: N | 231.8
CSC(OC(O)=[OH+])(B(O)O)c1ncc(C)cc1C(N)=O: O | 206.4